## Enthalpies of isomers, calculated (gas phase, 298.15 K)

### C4H8Cl2N2 (±0.18 kcal/mol)

isomer: ΔH relative to the lowest isomer listed (kcal/mol)
- CN[C@H]1[C@@H](Cl)[N@]1CCl: 0.0
- CN[C@H]1[C@H](Cl)[N@@]1CCl: 3.1
- CN[C@H]1[C@H](Cl)[N@]1CCl: 3.8
- CN[C@H]1[C@@H](Cl)[N@@]1CCl: 5.5

### C6H8O7 (±0.6 kcal/mol)

- O=C(O)CCOC(=O)OCC(=O)O: 0.0
- CC(=O)OCOC(=O)[C@H](O)C(=O)O: 10.3

### C15H15N3O3S (±0.3 kcal/mol)

- CCO[C@]1(S)[C@@H](/C=C/c2ccc3ncnnc3c2)[C@@H]1C(=O)O: 0.0
- CCO[C@]1(S)[C@H](/C=C/c2ccc3ncnnc3c2)[C@H]1C(=O)O: 1.3
- CCO[C@]1(S)[C@H](/C=C\c2ccc3ncnnc3c2)[C@H]1C(=O)O: 2.1
- CCO[C@]1(S)[C@@H](/C=C\c2ccc3ncnnc3c2)[C@@H]1C(=O)O: 2.5